Bonds broken and formed, computed (gas phase, 298.15 K, bond dissociation enthalpies in kJ/mol, ±2 kJ/mol):

NCc1ccc2cc(CN)oc2c1 + hydrogen, [H][H] -> NCc1cc2ccccc2o1 + methylamine, CN; broken C-C in NCc1ccc2cc(CN)oc2c1 399.6, H-H in hydrogen, [H][H] 435.4; formed C-H in NCc1cc2ccccc2o1 473.1, C-H in methylamine, CN 387.8; ΔH 835.0 - 860.9 = -25.9 kJ/mol